Calculated reaction energies (isolated molecules, 298.15 K, from a machine-learned potential, ±0.6 kcal/mol):

reaction: type; heat of reaction (kcal/mol)
- C#CCC(OC)OC + [H][H] = C=CCC(OC)OC: hydrogenation of the C#C bond to C=C; -40.5
- C#CCC(OC)OC + C = C#C + CCC(OC)OC: exchange of groups with methane; 6.3
- C=C(C)C(C)(OC)OC + O = COC(C)(OC)C(C)(C)O: addition of water to the C=C bond; -13.0
- C=C(C)C(C)(OC)OC + C = C=CC + COC(C)(C)OC: exchange of groups with methane; 3.8